Computed heats of reaction (isolated molecules, 298.15 K, machine-learned potential, ±3 kJ/mol)

| reaction | type | ΔH (kJ/mol) |
| --- | --- | --- |
| COC(=O)C1C=CC=CC1=O + [H][H] (hydrogen) = COC(=O)C1CCC=CC1=O | hydrogenation of the C=C bond | -114.8 |
| C#Cc1occc1Cc1ccccc1 + [H][H] (hydrogen) = C=Cc1occc1Cc1ccccc1 | hydrogenation of the C#C bond to C=C | -181.1 |
| Oc1ccc(S)s1 + ClCl (chlorine) = Oc1cc(Cl)c(S)s1 + Cl (hydrogen chloride) | chlorination of the aromatic ring | -115.0 |
| CS(=O)(=O)CC(=O)Cc1ccc(N)cc1 + CN (methylamine) = CN=C(Cc1ccc(N)cc1)CS(C)(=O)=O + O (water) | imine formation with methylamine | -8.1 |
| CCC(Cl)C(=O)O + O (water) = CCC(O)C(=O)O + Cl (hydrogen chloride) | exchange of chlorine for hydroxyl | 2.4 |
| O=C(O)C1CC(C(F)(F)F)CO1 + C (methane) = CC1COC(C(=O)O)C1 + FC(F)F (fluoroform) | exchange of groups with methane | 27.7 |
| CNc1n[nH]cc1C(=O)c1cc2c(o1)CCC(Cl)C2 = CNc1n[nH]cc1C(=O)c1cc2c(o1)CCC=C2 + Cl (hydrogen chloride) | loss of hydrogen chloride | 63.7 |